# Calculated proton affinities of NC=CC=O (gas phase, 298.15 K, ±1.7 kJ/mol)

| ion formed | atom | proton affinity (kJ/mol) |
| --- | --- | --- |
| NC=CC=[OH+] | O | 897 |
| [NH3+]C=CC=O | N | 833 |